## Bond dissociation enthalpy by substituent, calculated (isolated molecules, 298.15 K, ±1.9 kJ/mol)

{"substituent": "bromo", "molecule": "CC(=O)OCNCBr", "product": "CC(=O)OC[NH] + [CH2]Br", "bond_dissociation_enthalpy_kj_per_mol": 378}
{"substituent": "methyl", "molecule": "CCNCOC(C)=O", "product": "[CH2]C + CC(=O)OC[NH]", "bond_dissociation_enthalpy_kj_per_mol": 363}
{"substituent": "nitro", "molecule": "CC(=O)OCNC[N+](=O)[O-]", "product": "CC(=O)OC[NH] + [CH2][N+](=O)[O-]", "bond_dissociation_enthalpy_kj_per_mol": 371}
{"substituent": "fluoro", "molecule": "CC(=O)OCNCF", "product": "CC(=O)OC[NH] + [CH2]F", "bond_dissociation_enthalpy_kj_per_mol": 399}
{"substituent": "methoxycarbonyl", "molecule": "COC(=O)CNCOC(C)=O", "product": "[CH2]C(=O)OC + CC(=O)OC[NH]", "bond_dissociation_enthalpy_kj_per_mol": 340}
{"substituent": "tert-butyl", "molecule": "CC(=O)OCNCC(C)(C)C", "product": "CC(=O)OC[NH] + [CH2]C(C)(C)C", "bond_dissociation_enthalpy_kj_per_mol": 368}
{"substituent": "methylsulfonyl", "molecule": "CC(=O)OCNCS(C)(=O)=O", "product": "CC(=O)OC[NH] + [CH2]S(C)(=O)=O", "bond_dissociation_enthalpy_kj_per_mol": 377}
{"substituent": "trifluoromethyl", "molecule": "CC(=O)OCNCC(F)(F)F", "product": "CC(=O)OC[NH] + [CH2]C(F)(F)F", "bond_dissociation_enthalpy_kj_per_mol": 370}
{"substituent": "phenyl", "molecule": "CC(=O)OCNCc1ccccc1", "product": "CC(=O)OC[NH] + [CH2]c1ccccc1", "bond_dissociation_enthalpy_kj_per_mol": 316}
{"substituent": "mercapto", "molecule": "CC(=O)OCNCS", "product": "CC(=O)OC[NH] + [CH2]S", "bond_dissociation_enthalpy_kj_per_mol": 339}
{"substituent": "formyl", "molecule": "CC(=O)OCNCC=O", "product": "CC(=O)OC[NH] + [CH2]C=O", "bond_dissociation_enthalpy_kj_per_mol": 336}
{"substituent": "acetyl", "molecule": "CC(=O)CNCOC(C)=O", "product": "[CH2]C(C)=O + CC(=O)OC[NH]", "bond_dissociation_enthalpy_kj_per_mol": 336}